## Reaction enthalpies from bond strengths (calculated, gas phase, 298.15 K, bond dissociation enthalpies in kJ/mol, ±2 kJ/mol)

C#CC1CCCC1C#C + ClCl → C#CC1CC(Cl)CC1C#C + Cl; broken C-H in C#CC1CCCC1C#C 403.0, Cl-Cl in ClCl 242.0; formed C-Cl in C#CC1CC(Cl)CC1C#C 343.6, H-Cl in Cl 431.1; ΔH 645.0 - 774.7 = -129.7 kJ/mol